**Conformers (calculated, gas phase, atoms numbered as in the SMILES, hydrogens last, ±0.004 eV)**

**CC(=O)CC(=O)/N=C\C(C)(C)C**

conformer: shape | energy above the lowest (eV)
1: C1-C2-C4-C5 -96°; C2-C4-C5-O6 -175°; C4-C5-N7-C8 -104°; N7-C8-C9-C10 -119° | 0.000
2: C1-C2-C4-C5 79°; C2-C4-C5-O6 -32°; C4-C5-N7-C8 -111°; N7-C8-C9-C10 32° | 0.016
3: C1-C2-C4-C5 81°; C2-C4-C5-O6 -25°; C4-C5-N7-C8 -110°; N7-C8-C9-C10 -85° | 0.018
4: C1-C2-C4-C5 42°; C2-C4-C5-O6 -97°; C4-C5-N7-C8 112°; N7-C8-C9-C10 89° | 0.047

**NC(=O)Nc1ccc([N+](=O)[O-])cc1**

1: H14-N1-C2-O3 -150°; N1-C2-N4-C5 179°; C2-N4-C5-C6 10°; C7-C8-N9-O10 -180° | 0.000
2: H14-N1-C2-O3 14°; N1-C2-N4-C5 -3°; C2-N4-C5-C6 -35°; C7-C8-N9-O10 -179° | 0.058

**CC(=O)CCNC(=O)[C@H](N)F**

1: C1-C2-C4-C5 -174°; C2-C4-C5-N6 64°; C4-C5-N6-C7 83°; C5-N6-C7-O8 5°; N6-C7-C9-N10 149°; hydrogen bond N10-H···O8 2.20 Å | 0.000
2: C1-C2-C4-C5 177°; C2-C4-C5-N6 -64°; C4-C5-N6-C7 -98°; C5-N6-C7-O8 -1°; N6-C7-C9-N10 141° | 0.025
3: C1-C2-C4-C5 177°; C2-C4-C5-N6 -63°; C4-C5-N6-C7 -78°; C5-N6-C7-O8 -4°; N6-C7-C9-N10 -28° | 0.037
4: C1-C2-C4-C5 -172°; C2-C4-C5-N6 -179°; C4-C5-N6-C7 -72°; C5-N6-C7-O8 -2°; N6-C7-C9-N10 99° | 0.094
5: C1-C2-C4-C5 -171°; C2-C4-C5-N6 -178°; C4-C5-N6-C7 -74°; C5-N6-C7-O8 4°; N6-C7-C9-N10 -25° | 0.127

**COC/N=C\CC=O**

1: C1-O2-C3-N4 -71°; O2-C3-N4-C5 -51°; N4-C5-C6-C7 92°; C5-C6-C7-O8 16° | 0.000
2: C1-O2-C3-N4 73°; O2-C3-N4-C5 59°; N4-C5-C6-C7 -100°; C5-C6-C7-O8 -103° | 0.022
3: C1-O2-C3-N4 -66°; O2-C3-N4-C5 -173°; N4-C5-C6-C7 -178°; C5-C6-C7-O8 0° | 0.024
4: C1-O2-C3-N4 -70°; O2-C3-N4-C5 -53°; N4-C5-C6-C7 -154°; C5-C6-C7-O8 -2° | 0.048
5: C1-O2-C3-N4 172°; O2-C3-N4-C5 56°; N4-C5-C6-C7 -99°; C5-C6-C7-O8 -112° | 0.057

**O=C(Nc1cnc2ccncc2c1)C1CCNCC1**

1: O1-C2-N3-C4 4°; C2-N3-C4-C5 178°; O1-C2-C14-C15 -81°; C2 on C14 equatorial | 0.000
2: O1-C2-N3-C4 0°; C2-N3-C4-C5 -179°; O1-C2-C14-C15 116°; C2 on C14 equatorial | 0.018
3: O1-C2-N3-C4 1°; C2-N3-C4-C5 178°; O1-C2-C14-C15 127°; C2 on C14 equatorial | 0.074
4: O1-C2-N3-C4 -7°; C2-N3-C4-C5 26°; O1-C2-C14-C15 85°; C2 on C14 equatorial | 0.084
5: O1-C2-N3-C4 -7°; C2-N3-C4-C5 29°; O1-C2-C14-C15 -44°; C2 on C14 equatorial | 0.099

**COC(=O)c1cncc(C(F)(F)F)c1**

1: C1-O2-C3-O4 0°; O2-C3-C5-C6 1°; C8-C9-C10-F11 -32° | 0.000
2: C1-O2-C3-O4 0°; O2-C3-C5-C6 -179°; C8-C9-C10-F11 -111° | 0.005
3: C1-O2-C3-O4 0°; O2-C3-C5-C6 -180°; C8-C9-C10-F11 32° | 0.005